Geometry and vibrations (computed, isolated molecules, Å, at the energy minimum)

**F[C@H]1CC[C@@H]2CCCC[C@]2(/C=C/[C@H]2CCCCN2)O1, C16H26FNO**

45
C16H26FNO
H -1.9450 -1.0350 -3.0574
F 2.3945 -2.3623 1.3922
H -1.9197 4.2839 1.9877
H -1.8727 -0.1191 -1.5635
H -2.0976 -1.3109 0.6646
H 0.1057 -2.2482 -2.5020
O 1.8036 -1.9567 -0.7628
C 0.3793 2.2505 0.6331
H -0.1257 -4.0405 -1.2541
C -2.3740 -2.1796 -1.2707
H 0.9418 -0.3243 1.2309
H 0.4342 -0.5347 -2.4620
C -0.3717 -2.5264 0.2631
C 0.5418 -0.2044 0.2284
C -1.8747 -2.2583 0.1660
C -0.1214 -1.3280 -1.9610
C 1.2084 3.3118 -0.0856
H 1.5916 -4.5858 1.1759
C -0.8990 3.9694 1.7719
H -0.0821 -2.4216 1.3124
H -3.4469 -1.9834 -1.2802
H -0.1652 1.1810 -1.1969
H 1.8173 5.3690 0.1746
H 3.3307 -3.0751 -0.2172
H -2.4023 -3.0390 0.7178
C -1.6261 -1.0815 -2.0152
H -0.6627 5.3641 0.1718
H -2.2238 -3.1376 -1.7755
C 1.2742 4.6009 0.7263
H -0.6157 -4.6692 0.3052
H 1.9287 -4.9089 -0.5177
H -0.4085 3.7416 2.7316
C 0.2323 1.0180 -0.2014
C 1.4897 -4.1848 0.1682
H -0.0825 5.9585 1.7284
H 1.8333 4.4159 1.6484
C 2.3052 -2.8995 0.0993
N -0.9521 2.7997 0.9001
C -0.1282 5.0816 1.0813
H -1.5189 2.0783 1.3274
C 0.0237 -3.9306 -0.1799
C 0.4355 -1.4924 -0.5474
H 2.2086 2.9189 -0.2731
H 0.7399 3.5091 -1.0534
H 0.8963 1.9856 1.5705

Frequencies (harmonic, cm-1): 24, 42, 54, 79, 94, 134, 142, 178, 186, 219, 241, 252, 292, 327, 340, 366, 371, 398, 402, 442, 446, 461, 487, 505, 518, 551, 576, 598, 627, 724, 759, 792, 802, 819, 829, 847, 861, 867, 886, 904, 911, 916, 946, 947, 952, 977, 1005, 1009, 1016, 1025, 1047, 1060, 1076, 1079, 1083, 1086, 1114, 1135, 1145, 1157, 1170, 1175, 1180, 1200, 1210, 1232, 1234, 1249, 1266, 1291, 1296, 1298, 1310, 1317, 1328, 1330, 1341, 1357, 1366, 1369, 1372, 1374, 1380, 1387, 1388, 1392, 1392, 1407, 1415, 1416, 1422, 1478, 1483, 1487, 1488, 1490, 1495, 1498, 1498, 1508, 1511, 1515, 1719, 2926, 2934, 3021, 3022, 3029, 3031, 3036, 3038, 3043, 3047, 3052, 3062, 3070, 3078, 3079, 3082, 3086, 3087, 3089, 3091, 3098, 3106, 3116, 3143, 3162, 3518
Zero-point energy: 254.8 kcal/mol
Entropy at 298.15 K (vibrations below 60 cm^-1 counted as 60): 553.3 J/(mol K)
Rotational constants (GHz): 0.663, 0.199, 0.174

**F[C@H]1CC[C@H]2CCCCCC[C@@H]21, C11H19F**

31
C11H19F
C -1.8206 0.3722 0.2883
C -0.2998 2.4422 0.7347
C -0.7719 -0.3489 -0.5519
C -0.1824 -2.5570 -1.3550
H 2.8349 1.5364 -0.4421
H 1.2941 1.5252 -1.2448
C -1.3440 -1.5668 -1.3039
H -2.1639 -2.0026 -0.7313
H -2.1522 1.9319 1.6912
C 1.7669 -0.2653 -0.1244
H -0.8253 0.8993 2.1316
H 1.7383 3.0441 0.8351
H -1.7279 -1.3060 -2.2891
H -0.5525 2.6926 -0.3006
H 0.2615 -0.7338 1.3381
H -0.4440 3.3611 1.3057
H -0.4744 -3.5869 -1.5497
H -0.3870 0.3529 -1.2944
H 2.1081 -0.7197 -1.0606
H 1.4308 -2.8389 0.1232
H 2.5063 -0.5395 0.6330
C 0.4436 -2.3899 0.0136
H 1.4003 1.6239 1.7885
F -0.3860 -3.0218 0.9501
H -2.5301 0.8595 -0.3869
H 0.5461 -2.2575 -2.1117
H -2.3904 -0.3749 0.8479
C -1.2881 1.4057 1.2813
C 1.1958 2.0970 0.8228
C 0.4248 -0.8867 0.2712
C 1.7890 1.2523 -0.3100

Frequencies (harmonic, cm-1): 68, 82, 149, 181, 211, 238, 272, 287, 332, 383, 406, 421, 463, 472, 527, 592, 710, 734, 768, 794, 854, 872, 884, 908, 933, 946, 963, 975, 992, 1012, 1028, 1051, 1071, 1116, 1122, 1131, 1142, 1152, 1156, 1186, 1223, 1249, 1258, 1269, 1276, 1297, 1309, 1318, 1331, 1346, 1347, 1350, 1377, 1381, 1387, 1395, 1397, 1398, 1407, 1412, 1480, 1487, 1488, 1491, 1495, 1505, 1507, 1508, 3007, 3013, 3015, 3017, 3029, 3029, 3043, 3045, 3049, 3053, 3058, 3064, 3066, 3070, 3074, 3081, 3084, 3106, 3119
Zero-point energy: 179.1 kcal/mol
Entropy at 298.15 K (vibrations below 60 cm^-1 counted as 60): 427.0 J/(mol K)
Rotational constants (GHz): 1.450, 0.699, 0.594

**F[C@H]1CC[C@H]2CCCCS[C@H]21, C9H15FS**

26
C9H15FS
C 0.0850 -1.7344 -1.6953
H -2.8974 -0.7969 -0.4762
F 0.4088 -2.8426 -0.9101
H 1.9368 2.5110 1.9582
H -1.6887 -1.0100 -2.6434
H 0.6362 -1.8454 -2.6268
C 1.5019 1.5434 1.6919
H -0.3981 2.2285 2.3435
S 1.8953 -0.7270 0.0880
H 0.7398 0.2992 -1.6873
C -1.8609 -1.1302 -0.4902
C 0.0067 1.7325 1.4595
C -0.8780 0.0223 -0.2501
H -0.1497 2.4259 0.6263
C -0.7951 0.4510 1.2068
H -1.2371 0.8843 -0.8227
H -1.7378 -1.8892 0.2846
H -1.8233 -2.6803 -2.0717
C -1.4223 -1.6967 -1.8365
H 3.3514 0.9757 0.7546
C 2.2880 0.9858 0.5150
H 1.6494 0.8834 2.5495
H -1.8219 0.6130 1.5445
H 2.1634 1.6056 -0.3759
H -0.3924 -0.3672 1.8079
C 0.4400 -0.4418 -0.9441

Frequencies (harmonic, cm-1): 36, 136, 175, 198, 240, 254, 270, 327, 358, 405, 441, 476, 496, 583, 681, 695, 772, 810, 828, 860, 875, 892, 923, 934, 974, 1000, 1012, 1026, 1037, 1082, 1096, 1126, 1131, 1177, 1194, 1212, 1225, 1250, 1270, 1289, 1301, 1315, 1329, 1338, 1349, 1357, 1374, 1382, 1390, 1399, 1403, 1463, 1480, 1482, 1489, 1495, 1502, 3001, 3010, 3020, 3026, 3032, 3046, 3049, 3053, 3064, 3072, 3075, 3094, 3103, 3109, 3121
Zero-point energy: 143.7 kcal/mol
Entropy at 298.15 K (vibrations below 60 cm^-1 counted as 60): 410.2 J/(mol K)
Rotational constants (GHz): 1.587, 0.808, 0.603